## Reaction thermochemistry (computed, isolated molecules, 298.15 K, ±1.8 to 5 kJ/mol)

reaction: type | ΔH (kJ/mol) | Gibbs energy of reaction (kJ/mol)
- NS(=O)(=O)c1cccc(OC(=O)c2cncc(S(N)(=O)=O)c2)c1 + O[N+](=O)[O-] (nitric acid) = NS(=O)(=O)c1cncc(C(=O)Oc2cc([N+](=O)[O-])cc(S(N)(=O)=O)c2)c1 + O (water): nitration of the aromatic ring with nitric acid | -114 | -107
- CCCP + ClCl (chlorine) = PCCCCl + Cl (hydrogen chloride): chlorination of a saturated carbon | -120 | -118
- CC(C)(C)c1cscc1-c1ccccc1 + O[N+](=O)[O-] (nitric acid) = CC(C)(C)c1cscc1-c1ccccc1[N+](=O)[O-] + O (water): nitration of the aromatic ring with nitric acid | -114 | -106
- CC(C#N)CC(C)(CCCO)c1cnnnc1C#N + O (water) = CC(C#N)CC(C)(CCCO)c1cnnnc1C(N)=O: addition of water to the C≡N bond | -91 | -36
- COCC1CCCC1 (methoxymethylcyclopentane) + ClCl (chlorine) = COCC1CCCC1Cl + Cl (hydrogen chloride): chlorination of a saturated carbon | -137 | -132
- NCCNC(=O)c1cccc(C(N)=O)c1 + ClCl (chlorine) = NCC(Cl)NC(=O)c1cccc(C(N)=O)c1 + Cl (hydrogen chloride): chlorination of a saturated carbon | -140 | -137
- FC(F)C1CCCC1 (difluoromethylcyclopentane) + C (methane) = CC1CCCC1 (methylcyclopentane) + FCF: exchange of groups with methane | 40 | 33
- FC1CC(S)CO1 + ClCl (chlorine) = FC1OCC(S)C1Cl + Cl (hydrogen chloride): chlorination of a saturated carbon | -119 | -115
- CC(=O)NCC=CCOC(C)=O + O (water) = CC(=O)NCC(O)CCOC(C)=O: addition of water to the C=C bond | -56 | -5
- O=C(O)c1cncs1 + O[N+](=O)[O-] (nitric acid) = O=C(O)c1cnc([N+](=O)[O-])s1 + O (water): nitration of the aromatic ring with nitric acid | -92 | -87
- Oc1cc2cccc(C(F)(F)F)c2[nH]1 + ClCl (chlorine) = Oc1cc2cc(Cl)cc(C(F)(F)F)c2[nH]1 + Cl (hydrogen chloride): chlorination of the aromatic ring | -120 | -118
- CCC1CCC(S)CC1C1CC1 + C (methane) = CC (ethane) + CC1CCC(S)CC1C1CC1: exchange of groups with methane | 8 | 5